**Heats of reaction (computed, isolated molecules, 298.15 K, ±0.02 eV)**

| reaction | type | ΔH (eV) | ΔG (eV) | log10 K |
| --- | --- | --- | --- | --- |
| NC=CCOO + [H][H] ⇌ NCCCOO | hydrogenation of the C=C bond | -1.101 | -0.723 | 12.2 |
| NC=CCOO + CSC ⇌ NC=CCO + CS(C)=O | oxidation of dimethyl sulfide by the hydroperoxide | -1.906 | -1.931 | 32.6 |
| NC=CCOO + [H][H] ⇌ NC=CCO + O | reduction of the hydroperoxide with hydrogen | -3.229 | -3.366 | 56.9 |
| CN(C)C1CCCN1 + ClCl ⇌ CN(C)C1NCCC1Cl + Cl | chlorination of a saturated carbon | -1.371 | -1.367 | 23.1 |
| CN(C)C1CCCN1 + ClCl ⇌ CN(C)C1CCC(Cl)N1 + Cl | chlorination of a saturated carbon | -1.638 | -1.611 | 27.2 |
| CS(=O)C(=S)C[N+](=O)[O-] + 3 [H][H] ⇌ CS(=O)C(=S)CN + 2 O | reduction of the nitro group with hydrogen | -4.712 | -4.575 | 77.3 |
| CS(=O)C(=S)C[N+](=O)[O-] + ClCl ⇌ CS(=O)C(=S)C(Cl)[N+](=O)[O-] + Cl | chlorination of a saturated carbon | -0.928 | -0.890 | 15.0 |
| CS(=O)C(=S)C[N+](=O)[O-] + C ⇌ CC(=S)S(C)=O + C[N+](=O)[O-] | exchange of groups with methane | -0.065 | -0.212 | 3.6 |
| CS(=O)C(=S)C[N+](=O)[O-] + ClCl ⇌ O=[N+]([O-])CC(=S)S(=O)CCl + Cl | chlorination of a saturated carbon | -1.021 | -0.996 | 16.8 |
| CC(CCO)S(C)(=O)=O + ClCl ⇌ CS(=O)(=O)C(CCl)CCO + Cl | chlorination of a saturated carbon | -1.155 | -1.120 | 18.9 |
| CC(CCO)S(C)(=O)=O ⇌ C=CC(C)S(C)(=O)=O + O | loss of water | 0.424 | -0.107 | 1.8 |
| CC(CCO)S(C)(=O)=O ⇌ CC(CC=O)S(C)(=O)=O + [H][H] | loss of hydrogen from the alcohol | 0.785 | 0.367 | -6.2 |
| CC(CCO)S(C)(=O)=O + ClCl ⇌ CC(CC(O)Cl)S(C)(=O)=O + Cl | chlorination of a saturated carbon | -1.422 | -1.420 | 24.0 |
| CCC=CBr + ClCl ⇌ CC(Cl)C=CBr + Cl | chlorination of a saturated carbon | -1.284 | -1.262 | 21.3 |
| CCC=CBr + O ⇌ CCCC(O)Br | addition of water to the C=C bond | -0.594 | -0.107 | 1.8 |
| CCC=CBr + Cl ⇌ CCCC(Cl)Br | addition of hydrogen chloride to the C=C bond | -0.568 | -0.104 | 1.8 |
| CCC=CBr + ClCl ⇌ ClCCC=CBr + Cl | chlorination of a saturated carbon | -1.233 | -1.200 | 20.3 |
| C=CCC(=O)OCF + Br ⇌ O=C(CCCBr)OCF | addition of hydrogen bromide to the C=C bond | -0.809 | -0.314 | 5.3 |
| C=CCC(=O)OCF + Br ⇌ CC(Br)CC(=O)OCF | addition of hydrogen bromide to the C=C bond | -0.842 | -0.352 | 6.0 |
| C=CCC(=O)OCF + Cl ⇌ CC(Cl)CC(=O)OCF | addition of hydrogen chloride to the C=C bond | -0.765 | -0.282 | 4.8 |
| C=CCC(=O)OCF + O ⇌ CC(O)CC(=O)OCF | addition of water to the C=C bond | -0.594 | -0.086 | 1.5 |